One bond to hydrogen stretched or pressed: calculated positions (bohr) and forces (hartree/bohr, ±0.00018); atoms in the order of the SMILES, hydrogens last

| molecule | bond | relaxed length (bohr) | length (bohr) | force on H, away from its neighbour (hartree/bohr) | energy above the relaxed shape (hartree) |
| --- | --- | --- | --- | --- | --- |
| C=C[C@@H](N)N/C=C\C(=C)C | C3–H14 | 2.068 | 2.480 | -0.0733 | 0.0187 |

**C=C[C@@H](N)N/C=C\C(=C)C**

Positions:
C1 2.668 -4.701 5.175
C2 2.434 -2.288 4.503
C3 3.025 -1.260 1.924
N4 3.441 -3.286 0.125
N5 1.061 0.574 1.275
C6 1.486 2.062 -0.830
C7 -0.244 3.002 -2.447
C8 -2.972 2.543 -2.391
C9 -4.313 2.279 -0.254
C10 -4.229 2.396 -4.934
H11 2.197 -5.304 7.069
H12 3.361 -6.102 3.864
H13 1.773 -0.895 5.846
H14 5.135 0.038 2.045
H15 3.836 -2.560 -1.598
H16 1.848 -4.333 -0.055
H17 -0.705 -0.150 1.355
H18 3.462 2.510 -1.130
H19 0.473 4.135 -3.990
H20 -3.469 2.536 1.589
H21 -6.322 1.918 -0.323
H22 -6.257 2.121 -4.754
H23 -3.444 0.848 -6.048
H24 -3.898 4.133 -5.997

Forces:
C1 -0.0001 -0.0003 0.0000
C2 0.0030 0.0023 -0.0015
C3 0.0506 0.0308 0.0036
N4 0.0034 0.0044 0.0011
N5 0.0076 0.0013 -0.0003
C6 -0.0013 0.0009 -0.0012
C7 0.0003 -0.0008 0.0011
C8 0.0004 0.0000 -0.0007
C9 0.0003 0.0000 0.0008
C10 0.0004 -0.0001 -0.0006
H11 -0.0001 0.0002 -0.0003
H12 0.0003 -0.0001 -0.0001
H13 -0.0001 0.0003 -0.0001
H14 -0.0625 -0.0381 -0.0038
H15 0.0001 0.0001 0.0001
H16 -0.0008 0.0001 0.0008
H17 -0.0007 -0.0011 0.0006
H18 0.0002 -0.0001 0.0003
H19 0.0000 0.0001 -0.0001
H20 -0.0001 -0.0001 -0.0002
H21 -0.0004 -0.0001 -0.0001
H22 -0.0003 -0.0001 0.0000
H23 -0.0002 0.0004 0.0003
H24 0.0000 -0.0002 0.0002